Distorted molecules, computed positions (Å) and forces (eV/Å, ±0.009). Atoms in the order of the SMILES, hydrogens last

# C[Si](C)(C)/C=C/C=C\C=C\C(F)F

Energy above the relaxed shape: 6.176 eV

29
positions, forces
C 2.748 3.351 0.570 4.495 -7.854 2.509
Si 2.040 1.558 0.778 -3.219 3.105 1.587
C 1.327 1.371 2.690 -3.961 -4.913 -10.177
C 3.144 0.235 0.435 1.090 1.484 -4.394
C 0.502 1.460 -0.360 7.366 11.869 0.050
C -0.236 0.553 -0.562 -10.042 -11.094 -2.319
C -1.507 0.491 -1.531 7.882 5.607 3.494
C -2.274 -0.477 -1.585 -7.709 -4.727 -4.522
C -2.283 -1.789 -1.005 0.761 -2.388 1.444
C -3.165 -2.858 -1.261 6.190 2.510 4.899
C -3.173 -4.138 -0.455 4.106 3.384 -1.322
F -4.273 -4.223 0.174 -3.374 -0.959 1.963
F -3.023 -5.102 -1.329 -0.210 -2.518 -1.166
H 3.601 3.238 1.349 -0.928 0.512 -1.198
H 3.174 3.494 -0.324 1.331 0.901 -3.300
H 2.168 4.003 0.926 -4.688 5.269 2.290
H 0.697 2.085 2.791 -4.356 4.458 0.994
H 0.891 0.382 2.545 -0.114 0.116 0.777
H 2.073 1.424 3.184 9.118 0.300 6.844
H 3.540 0.384 -0.650 -0.504 -0.215 1.702
H 3.951 0.199 1.045 2.525 -0.185 1.941
H 2.669 -0.661 0.407 -1.454 -2.746 0.114
H 0.228 2.434 -1.055 1.015 -1.921 1.688
H -0.215 -0.377 0.032 0.484 0.261 -0.191
H -1.543 1.455 -1.983 -0.769 0.292 -0.884
H -3.127 -0.330 -2.411 1.435 -0.391 1.834
H -1.390 -1.853 -0.309 -1.424 -0.762 -0.440
H -3.804 -2.618 -1.944 -4.370 0.554 -3.960
H -2.300 -4.176 0.240 -0.675 0.049 -0.254

# O=C1NC(=O)[C@H](C(F)(F)F)[C@H]1OC(F)(F)F

Energy above the relaxed shape: 5.141 eV

19
positions, forces
O -1.613 -2.027 -0.964 2.630 1.071 -0.808
C -1.241 -0.976 -0.409 -8.268 -5.487 -1.700
N -2.255 -0.488 0.352 3.709 5.470 4.170
C -1.630 0.561 1.246 -1.037 0.296 -1.899
O -2.230 1.374 1.885 0.019 -0.669 0.402
C -0.075 0.684 0.891 -3.468 -2.828 -1.172
C 0.340 2.054 0.722 2.975 1.888 -1.869
F -0.396 2.619 -0.442 2.333 -0.794 3.791
F 0.365 2.790 1.878 -0.576 -0.929 -3.086
F 1.801 1.923 0.315 -3.847 0.985 0.667
C -0.064 -0.244 -0.390 4.164 -1.519 5.063
O 0.863 -1.406 -0.016 1.871 2.356 -4.388
C 1.888 -1.540 -1.338 -9.520 4.992 0.469
F 2.362 -0.413 -1.682 1.314 2.778 0.109
F 2.686 -2.246 -0.875 6.381 -6.738 2.207
F 1.135 -1.864 -2.384 0.305 -1.648 0.521
H -3.216 -0.703 0.487 -0.330 -0.753 -0.366
H 0.530 0.141 1.574 0.488 -0.034 0.923
H 0.232 0.215 -1.232 0.858 1.564 -3.033

# C=C[C@H](OC(=O)CC#N)[C@H]1CO1

Energy above the relaxed shape: 0.179 eV

21
positions, forces
C 3.241 -0.249 0.118 1.499 0.007 -0.102
C 2.011 -0.600 0.364 -2.041 -0.022 0.377
C 0.868 -0.032 -0.440 0.692 -0.039 -0.176
O -0.067 0.525 0.451 -1.033 1.009 0.798
C -0.793 1.588 0.015 0.068 -0.717 -0.647
O -0.575 2.201 -0.995 -0.003 -0.055 0.502
C -1.957 1.907 0.952 0.068 -0.175 -0.552
C -2.601 0.720 1.520 0.598 0.410 0.092
N -3.041 -0.222 2.017 -0.238 -0.253 0.028
C 0.182 -1.108 -1.220 -1.038 -0.090 1.098
C -0.881 -1.944 -0.621 0.208 1.112 -0.007
O -1.164 -0.853 -1.547 -0.198 -0.495 -0.139
H 4.035 -0.696 0.671 0.501 -0.127 0.326
H 3.533 0.450 -0.644 -0.155 0.168 -0.248
H 1.740 -1.279 1.192 0.205 0.332 -0.648
H 1.206 0.743 -1.141 0.078 -0.168 0.243
H -1.549 2.547 1.721 -0.100 0.069 0.441
H -2.690 2.479 0.384 0.157 -0.012 0.015
H 0.787 -1.502 -1.980 0.641 -0.631 -1.113
H -1.064 -2.936 -0.995 -0.046 -0.080 -0.134
H -1.218 -1.704 0.385 0.137 -0.242 -0.157